# Reaction energies (computed, gas phase, 298.15 K, from a machine-learned potential, ±0.7 kcal/mol)

| reaction | type | ΔH (kcal/mol) | ΔG (kcal/mol) |
| --- | --- | --- | --- |
| N#CCOP(=O)(O)OP(=O)(O)O + water, O = NC(=O)COP(=O)(O)OP(=O)(O)O | addition of water to the C≡N bond | -29.6 | -17.3 |
| N#CCOP(=O)(O)OP(=O)(O)O + water, O = N#CCO + O=P(O)(O)OP(=O)(O)O | hydrolysis of the phosphate | -1.2 | -2.5 |